# Effects of one substituent (computed, isolated molecules, 298.15 K, ±0.02 eV)

## Addition of bromine to the C=C bond with BrBr

{"substituent": "trimethylsilyl", "molecule": "C[Si](C)(C)C1C=C1", "product": "C[Si](C)(C)C1C(Br)C1Br", "reaction_enthalpy_ev": -2.324}
{"substituent": "benzyl", "molecule": "C1=CC1Cc1ccccc1", "product": "BrC1C(Br)C1Cc1ccccc1", "reaction_enthalpy_ev": -2.153}
{"substituent": "H", "molecule": "C1=CC1", "product": "BrC1CC1Br", "reaction_enthalpy_ev": -2.150}
{"substituent": "propargyl", "molecule": "C#CCC1C=C1", "product": "C#CCC1C(Br)C1Br", "reaction_enthalpy_ev": -2.100}
{"substituent": "tert-butyl", "molecule": "CC(C)(C)C1C=C1", "product": "CC(C)(C)C1C(Br)C1Br", "reaction_enthalpy_ev": -2.074}
{"substituent": "methoxycarbonyl", "molecule": "COC(=O)C1C=C1", "product": "COC(=O)C1C(Br)C1Br", "reaction_enthalpy_ev": -2.028}
{"substituent": "formyl", "molecule": "O=CC1C=C1", "product": "O=CC1C(Br)C1Br", "reaction_enthalpy_ev": -1.917}
{"substituent": "trifluoromethoxy", "molecule": "FC(F)(F)OC1C=C1", "product": "FC(F)(F)OC1C(Br)C1Br", "reaction_enthalpy_ev": -1.675}

## Bond dissociation enthalpy

{"substituent": "methylsulfonyl", "molecule": "CC(CCC(C)(C)C)S(C)(=O)=O", "product": "CC([CH]CC(C)(C)C)S(C)(=O)=O + [H]", "bond_dissociation_enthalpy_ev": 4.188}
{"substituent": "methylthio", "molecule": "CSC(C)CCC(C)(C)C", "product": "CSC(C)[CH]CC(C)(C)C + [H]", "bond_dissociation_enthalpy_ev": 4.195}
{"substituent": "dimethoxyphosphoryloxy", "molecule": "COP(=O)(OC)OC(C)CCC(C)(C)C", "product": "COP(=O)(OC)OC(C)[CH]CC(C)(C)C + [H]", "bond_dissociation_enthalpy_ev": 4.237}
{"substituent": "methyl", "molecule": "CC(C)CCC(C)(C)C", "product": "CC(C)[CH]CC(C)(C)C + [H]", "bond_dissociation_enthalpy_ev": 4.252}
{"substituent": "formyl", "molecule": "CC(C=O)CCC(C)(C)C", "product": "CC([CH]CC(C)(C)C)C=O + [H]", "bond_dissociation_enthalpy_ev": 4.255}
{"substituent": "methoxy", "molecule": "COC(C)CCC(C)(C)C", "product": "COC(C)[CH]CC(C)(C)C + [H]", "bond_dissociation_enthalpy_ev": 4.266}
{"substituent": "nitro", "molecule": "CC(CCC(C)(C)C)[N+](=O)[O-]", "product": "CC([CH]CC(C)(C)C)[N+](=O)[O-] + [H]", "bond_dissociation_enthalpy_ev": 4.297}
{"substituent": "fluoro", "molecule": "CC(F)CCC(C)(C)C", "product": "CC(F)[CH]CC(C)(C)C + [H]", "bond_dissociation_enthalpy_ev": 4.307}

## Loss of water

{"substituent": "dimethylphosphino", "molecule": "CP(C)CC(CO)S(C)(=O)=O", "product": "C=C(CP(C)C)S(C)(=O)=O + O", "reaction_enthalpy_ev": 0.444}
{"substituent": "allyl", "molecule": "C=CCCC(CO)S(C)(=O)=O", "product": "C=CCCC(=C)S(C)(=O)=O + O", "reaction_enthalpy_ev": 0.463}
{"substituent": "4-chlorophenyl", "molecule": "CS(=O)(=O)C(CO)Cc1ccc(Cl)cc1", "product": "C=C(Cc1ccc(Cl)cc1)S(C)(=O)=O + O", "reaction_enthalpy_ev": 0.472}
{"substituent": "bromo", "molecule": "CS(=O)(=O)C(CO)CBr", "product": "C=C(CBr)S(C)(=O)=O + O", "reaction_enthalpy_ev": 0.474}
{"substituent": "H", "molecule": "CC(CO)S(C)(=O)=O", "product": "C=C(C)S(C)(=O)=O + O", "reaction_enthalpy_ev": 0.477}
{"substituent": "propargyl", "molecule": "C#CCCC(CO)S(C)(=O)=O", "product": "C#CCCC(=C)S(C)(=O)=O + O", "reaction_enthalpy_ev": 0.492}
{"substituent": "hydroxy", "molecule": "CS(=O)(=O)C(CO)CO", "product": "C=C(CO)S(C)(=O)=O + O", "reaction_enthalpy_ev": 0.502}
{"substituent": "methoxymethyl", "molecule": "COCCC(CO)S(C)(=O)=O", "product": "C=C(CCOC)S(C)(=O)=O + O", "reaction_enthalpy_ev": 0.528}